# Computed effects of one substituent (gas phase, 298.15 K, machine-learned potential, ±0.6 kcal/mol)

## Bond dissociation enthalpy

{"substituent": "trifluoromethyl", "molecule": "COC(=O)CNC(=O)C(N)C(F)(F)F", "product": "COC(=O)C[N]C(=O)C(N)C(F)(F)F + [H]", "bond_dissociation_enthalpy_kcal_per_mol": 110.5}
{"substituent": "cyano", "molecule": "COC(=O)CNC(=O)C(N)C#N", "product": "COC(=O)C[N]C(=O)C(N)C#N + [H]", "bond_dissociation_enthalpy_kcal_per_mol": 110.6}
{"substituent": "cyclopropyl", "molecule": "COC(=O)CNC(=O)C(N)C1CC1", "product": "COC(=O)C[N]C(=O)C(N)C1CC1 + [H]", "bond_dissociation_enthalpy_kcal_per_mol": 110.6}
{"substituent": "nitro", "molecule": "COC(=O)CNC(=O)C(N)[N+](=O)[O-]", "product": "COC(=O)C[N]C(=O)C(N)[N+](=O)[O-] + [H]", "bond_dissociation_enthalpy_kcal_per_mol": 110.6}
{"substituent": "methoxy", "molecule": "COC(=O)CNC(=O)C(N)OC", "product": "COC(=O)C[N]C(=O)C(N)OC + [H]", "bond_dissociation_enthalpy_kcal_per_mol": 111.2}

{"substituent": "tert-butyl", "molecule": "CC(C)(C)c1ccncc1", "product": "CC(C)(C)c1c[c]ncc1 + [H]", "bond_dissociation_enthalpy_kcal_per_mol": 107.1}
{"substituent": "phenyl", "molecule": "c1ccc(-c2ccncc2)cc1 ((4-pyridyl)benzene)", "product": "[c]1cc(-c2ccccc2)ccn1 + [H]", "bond_dissociation_enthalpy_kcal_per_mol": 107.4}
{"substituent": "acetyl", "molecule": "CC(=O)c1ccncc1", "product": "CC(=O)c1c[c]ncc1 + [H]", "bond_dissociation_enthalpy_kcal_per_mol": 107.5}
{"substituent": "acetoxy", "molecule": "CC(=O)Oc1ccncc1", "product": "CC(=O)Oc1c[c]ncc1 + [H]", "bond_dissociation_enthalpy_kcal_per_mol": 107.6}
{"substituent": "methylsulfonyl", "molecule": "CS(=O)(=O)c1ccncc1", "product": "CS(=O)(=O)c1c[c]ncc1 + [H]", "bond_dissociation_enthalpy_kcal_per_mol": 107.9}

## Imine formation with methylamine with CN

{"substituent": "H", "molecule": "CC(=O)NCC=O", "product": "CN=CCNC(C)=O + O", "reaction_enthalpy_kcal_per_mol": -6.0}
{"substituent": "dihydroxyboryl", "molecule": "CC(=O)NCC(=O)B(O)O", "product": "CN=C(CNC(C)=O)B(O)O + O", "reaction_enthalpy_kcal_per_mol": -5.9}
{"substituent": "methyl", "molecule": "CC(=O)CNC(C)=O", "product": "CN=C(C)CNC(C)=O + O", "reaction_enthalpy_kcal_per_mol": -1.5}
{"substituent": "hydroxymethyl", "molecule": "CC(=O)NCC(=O)CO", "product": "CN=C(CO)CNC(C)=O + O", "reaction_enthalpy_kcal_per_mol": -0.6}
{"substituent": "4-chlorophenyl", "molecule": "CC(=O)NCC(=O)c1ccc(Cl)cc1", "product": "CN=C(CNC(C)=O)c1ccc(Cl)cc1 + O", "reaction_enthalpy_kcal_per_mol": 1.8}